Reaction enthalpies from bond strengths (computed, gas phase, 298.15 K, bond dissociation enthalpies in kcal/mol, machine-learned potential, ±0.6 kcal/mol):

CS(=O)(=O)c1cnc(Br)nc1 + ClCl (chlorine) → Cl (hydrogen chloride) + CS(=O)(=O)c1cnc(Br)nc1Cl; broken H-C in CS(=O)(=O)c1cnc(Br)nc1 108.7, Cl-Cl in ClCl (chlorine) 57.8; formed H-Cl in Cl (hydrogen chloride) 103.0, C-Cl in CS(=O)(=O)c1cnc(Br)nc1Cl 91.0; ΔH 166.5 - 194.0 = -27.5 kcal/mol